Conformers of CC(C)(C)N(CC(=O)[C@]1(C#N)C[C@H](Br)C[C@@H](CC=O)N1)C(F)(F)F (calculated, gas phase, atoms numbered as in the SMILES, hydrogens last, machine-learned potential, ±0.1 kcal/mol):

conformer	shape	energy above the lowest (kcal/mol)
1	C1-C2-N5-C6 57°; C2-N5-C6-C7 127°; N5-C6-C7-O8 -15°; C6-C7-C9-C10 33°; C15-C16-C17-C18 -162°; C7 on C9 equatorial; C10 on C9 axial; Br14 on C13 equatorial; C17 on C16 axial; hydrogen bond N20-H···O8 2.14 Å	0.00
2	C1-C2-N5-C6 -53°; C2-N5-C6-C7 -141°; N5-C6-C7-O8 -149°; C6-C7-C9-C10 -49°; C15-C16-C17-C18 -174°	2.30
3	C1-C2-N5-C6 79°; C2-N5-C6-C7 88°; N5-C6-C7-O8 -137°; C6-C7-C9-C10 -73°; C15-C16-C17-C18 -178°	3.25
4	C1-C2-N5-C6 63°; C2-N5-C6-C7 -87°; N5-C6-C7-O8 -12°; C6-C7-C9-C10 -62°; C15-C16-C17-C18 -177°; C7 on C9 equatorial; C10 on C9 axial; Br14 on C13 equatorial; C17 on C16 axial	3.36
5	C1-C2-N5-C6 65°; C2-N5-C6-C7 -86°; N5-C6-C7-O8 -15°; C6-C7-C9-C10 35°; C15-C16-C17-C18 55°; hydrogen bond N20-H···O8 2.09 Å	4.45